# Enthalpies of isomers of C19H32N2O, calculated (gas phase, 298.15 K, ±0.3 kcal/mol)

| isomer | relative enthalpy (kcal/mol) |
| --- | --- |
| C#C[C@H]1C[C@H]([C@@H](C)N2C[C@H](C)C[C@@H]3CCC[C@@H]32)NC[C@@H]1OC | 0.0 |
| C#C[C@H]1C[C@H]([C@H](C)N2C[C@@H](C)C[C@@H]3CCC[C@H]32)NC[C@@H]1OC | 1.3 |
| C#C[C@H]1C[C@H]([C@H](C)N2C[C@H](C)C[C@@H]3CCC[C@H]32)NC[C@@H]1OC | 4.0 |
| C#C[C@H]1C[C@H]([C@@H](C)N2C[C@H](C)C[C@H]3CCC[C@H]32)NC[C@H]1OC | 4.2 |